Conformers, calculated (gas phase, atoms numbered as in the SMILES, hydrogens last, ±0.004 eV)

**C=C[C@H]1C[C@@H](NN)[C@](C)(N)C1**

{"conformer": "1", "shape": "C1-C2-C3-C4 5°; C4-C5-N6-N7 178°; C5-N6-N7-H20 -23°; C5-C8-N10-H25 179°; hydrogen bond N7-H···N10 2.20 Å", "relative_energy_ev": 0.000}
{"conformer": "2", "shape": "C1-C2-C3-C4 118°; C4-C5-N6-N7 -174°; C5-N6-N7-H20 -163°; C5-C8-N10-H25 63°", "relative_energy_ev": 0.001}
{"conformer": "3", "shape": "C1-C2-C3-C4 119°; C4-C5-N6-N7 -68°; C5-N6-N7-H20 31°; C5-C8-N10-H25 175°", "relative_energy_ev": 0.018}
{"conformer": "4", "shape": "C1-C2-C3-C4 118°; C4-C5-N6-N7 -70°; C5-N6-N7-H20 -157°; C5-C8-N10-H25 172°", "relative_energy_ev": 0.045}
{"conformer": "5", "shape": "C1-C2-C3-C4 -120°; C4-C5-N6-N7 -69°; C5-N6-N7-H20 31°; C5-C8-N10-H25 175°", "relative_energy_ev": 0.055}

**C=C[C@H]1C[C@@H](NN)[C@@](C)(N)C1**

{"conformer": "1", "shape": "C1-C2-C3-C4 121°; C4-C5-N6-N7 -81°; C5-N6-N7-H20 85°; C5-C8-N10-H25 157°", "relative_energy_ev": 0.000}
{"conformer": "2", "shape": "C1-C2-C3-C4 120°; C4-C5-N6-N7 -155°; C5-N6-N7-H20 -157°; C5-C8-N10-H25 -55°", "relative_energy_ev": 0.020}
{"conformer": "3", "shape": "C1-C2-C3-C4 119°; C4-C5-N6-N7 -72°; C5-N6-N7-H20 -159°; C5-C8-N10-H25 -79°", "relative_energy_ev": 0.024}
{"conformer": "4", "shape": "C1-C2-C3-C4 5°; C4-C5-N6-N7 -70°; C5-N6-N7-H20 83°; C5-C8-N10-H25 70°", "relative_energy_ev": 0.034}
{"conformer": "5", "shape": "C1-C2-C3-C4 120°; C4-C5-N6-N7 -68°; C5-N6-N7-H20 -86°; C5-C8-N10-H25 -60°", "relative_energy_ev": 0.059}

**C=C[C@H]1C[C@H](NO)CN[C@]2(S)NC[C@H](CN)[C@]12Br**

{"conformer": "1", "shape": "C1-C2-C3-C4 105°; C4-C5-N6-O7 164°; C5-N6-O7-H27 125°; N9-C10-S11-H31 52°; C13-C14-C15-N16 72°", "relative_energy_ev": 0.000}
{"conformer": "2", "shape": "C1-C2-C3-C4 91°; C4-C5-N6-O7 171°; C5-N6-O7-H27 126°; N9-C10-S11-H31 -62°; C13-C14-C15-N16 -44°", "relative_energy_ev": 0.002}
{"conformer": "3", "shape": "C1-C2-C3-C4 94°; C4-C5-N6-O7 -68°; C5-N6-O7-H27 123°; N9-C10-S11-H31 170°; C13-C14-C15-N16 67°", "relative_energy_ev": 0.013}
{"conformer": "4", "shape": "C1-C2-C3-C4 -35°; C4-C5-N6-O7 163°; C5-N6-O7-H27 125°; N9-C10-S11-H31 -54°; C13-C14-C15-N16 71°", "relative_energy_ev": 0.028}
{"conformer": "5", "shape": "C1-C2-C3-C4 103°; C4-C5-N6-O7 165°; C5-N6-O7-H27 127°; N9-C10-S11-H31 83°; C13-C14-C15-N16 64°", "relative_energy_ev": 0.036}

**C=C[C@H]1C[C@H](NO)CN[C@]2(S)NC[C@H](CN)[C@@]12Br**

{"conformer": "1", "shape": "C1-C2-C3-C4 108°; C4-C5-N6-O7 61°; C5-N6-O7-H27 123°; N9-C10-S11-H31 -54°; C13-C14-C15-N16 -178°", "relative_energy_ev": 0.000}
{"conformer": "2", "shape": "C1-C2-C3-C4 11°; C4-C5-N6-O7 -68°; C5-N6-O7-H27 124°; N9-C10-S11-H31 -80°; C13-C14-C15-N16 175°", "relative_energy_ev": 0.023}
{"conformer": "3", "shape": "C1-C2-C3-C4 108°; C4-C5-N6-O7 170°; C5-N6-O7-H27 -126°; N9-C10-S11-H31 48°; C13-C14-C15-N16 69°", "relative_energy_ev": 0.071}
{"conformer": "4", "shape": "C1-C2-C3-C4 115°; C4-C5-N6-O7 170°; C5-N6-O7-H27 128°; N9-C10-S11-H31 -50°; C13-C14-C15-N16 66°", "relative_energy_ev": 0.101}
{"conformer": "5", "shape": "C1-C2-C3-C4 116°; C4-C5-N6-O7 168°; C5-N6-O7-H27 127°; N9-C10-S11-H31 -78°; C13-C14-C15-N16 -32°", "relative_energy_ev": 0.118}

**C=C[C@H]1C[C@H](NO)CN[C@@]2(S)NC[C@@H](CN)[C@]12Br**

{"conformer": "1", "shape": "C1-C2-C3-C4 112°; C4-C5-N6-O7 -177°; C5-N6-O7-H27 122°; N9-C10-S11-H31 111°; C13-C14-C15-N16 -66°", "relative_energy_ev": 0.000}
{"conformer": "2", "shape": "C1-C2-C3-C4 112°; C4-C5-N6-O7 60°; C5-N6-O7-H27 123°; N9-C10-S11-H31 165°; C13-C14-C15-N16 -64°", "relative_energy_ev": 0.120}
{"conformer": "3", "shape": "C1-C2-C3-C4 -17°; C4-C5-N6-O7 48°; C5-N6-O7-H27 125°; N9-C10-S11-H31 73°; C13-C14-C15-N16 -68°", "relative_energy_ev": 0.156}
{"conformer": "4", "shape": "C1-C2-C3-C4 113°; C4-C5-N6-O7 60°; C5-N6-O7-H27 122°; N9-C10-S11-H31 175°; C13-C14-C15-N16 33°", "relative_energy_ev": 0.196}
{"conformer": "5", "shape": "C1-C2-C3-C4 -23°; C4-C5-N6-O7 -69°; C5-N6-O7-H27 124°; N9-C10-S11-H31 171°; C13-C14-C15-N16 -70°", "relative_energy_ev": 0.248}

**C=C[C@H]1C[C@@H](NS(=O)(=O)c2ncc(Cl)cc2N)C[C@H]1F**

{"conformer": "1", "shape": "C1-C2-C3-C4 118°; C4-C5-N6-S7 -86°; C5-N6-S7-O8 -178°; N6-S7-C10-N11 58°; C15-C16-N17-H31 23°; hydrogen bond N17-H···O9 1.94 Å", "relative_energy_ev": 0.000}
{"conformer": "2", "shape": "C1-C2-C3-C4 119°; C4-C5-N6-S7 -145°; C5-N6-S7-O8 173°; N6-S7-C10-N11 -43°; C15-C16-N17-H31 164°; hydrogen bond N17-H···O9 1.96 Å", "relative_energy_ev": 0.007}
{"conformer": "3", "shape": "C1-C2-C3-C4 121°; C4-C5-N6-S7 -127°; C5-N6-S7-O8 166°; N6-S7-C10-N11 41°; C15-C16-N17-H31 -163°; hydrogen bond N17-H···O8 1.96 Å", "relative_energy_ev": 0.020}
{"conformer": "4", "shape": "C1-C2-C3-C4 120°; C4-C5-N6-S7 -154°; C5-N6-S7-O8 179°; N6-S7-C10-N11 36°; C15-C16-N17-H31 -18°; hydrogen bond N17-H···O9 2.00 Å", "relative_energy_ev": 0.023}
{"conformer": "5", "shape": "C1-C2-C3-C4 7°; C4-C5-N6-S7 -152°; C5-N6-S7-O8 178°; N6-S7-C10-N11 -54°; C15-C16-N17-H31 -171°; hydrogen bond N17-H···O9 1.95 Å", "relative_energy_ev": 0.062}